Conformers, calculated (gas phase, atoms numbered as in the SMILES, hydrogens last, ±0.004 eV)

C=C(C)[C@@H](N)CO:

conformer: shape | ΔE (eV)
1: C1-C2-C4-N5 -6°; C2-C4-N5-H14 -66°; C2-C4-C6-O7 176°; C4-C6-O7-H18 40°; hydrogen bond O7-H···N5 2.18 Å | 0.000
2: C1-C2-C4-N5 122°; C2-C4-N5-H14 -164°; C2-C4-C6-O7 -72°; C4-C6-O7-H18 -35°; hydrogen bond O7-H···N5 2.15 Å | 0.053
3: C1-C2-C4-N5 139°; C2-C4-N5-H14 -179°; C2-C4-C6-O7 65°; C4-C6-O7-H18 -50° | 0.063
4: C1-C2-C4-N5 121°; C2-C4-N5-H14 -67°; C2-C4-C6-O7 176°; C4-C6-O7-H18 170° | 0.067
5: C1-C2-C4-N5 123°; C2-C4-N5-H14 -70°; C2-C4-C6-O7 178°; C4-C6-O7-H18 -71° | 0.071

CN(C)/C=N/OC(=O)CC(F)F:

1: C1-N2-C4-N5 -154°; C4-N5-O6-C7 -159°; N5-O6-C7-O8 5°; O6-C7-C9-C10 -141°; C7-C9-C10-F11 70° | 0.000
2: C1-N2-C4-N5 -156°; C4-N5-O6-C7 -176°; N5-O6-C7-O8 3°; O6-C7-C9-C10 -147°; C7-C9-C10-F11 71° | 0.003
3: C1-N2-C4-N5 -154°; C4-N5-O6-C7 -179°; N5-O6-C7-O8 -1°; O6-C7-C9-C10 147°; C7-C9-C10-F11 172° | 0.005
4: C1-N2-C4-N5 7°; C4-N5-O6-C7 -180°; N5-O6-C7-O8 179°; O6-C7-C9-C10 -174°; C7-C9-C10-F11 76° | 0.012

NCc1nnc(CC(N)=O)s1:

1: H12-N1-C2-C3 74°; N1-C2-C3-N4 -149°; N5-C6-C7-C8 -50°; C6-C7-C8-N9 40°; C7-C8-N9-H18 -12°; hydrogen bond N9-H···N5 2.07 Å | 0.000
2: H12-N1-C2-C3 -56°; N1-C2-C3-N4 5°; N5-C6-C7-C8 57°; C6-C7-C8-N9 -41°; C7-C8-N9-H18 9°; hydrogen bond N9-H···N5 2.12 Å | 0.026
3: H12-N1-C2-C3 61°; N1-C2-C3-N4 91°; N5-C6-C7-C8 -58°; C6-C7-C8-N9 43°; C7-C8-N9-H18 -10°; hydrogen bond N9-H···N5 2.13 Å | 0.036
4: H12-N1-C2-C3 57°; N1-C2-C3-N4 -90°; N5-C6-C7-C8 -51°; C6-C7-C8-N9 39°; C7-C8-N9-H18 -179°; hydrogen bond N9-H···N5 2.08 Å | 0.037

CC(=O)Oc1ccc2ccc(C(C)C)nc2c1:

1: C1-C2-O4-C5 -180°; C2-O4-C5-C6 62°; C10-C11-C12-C13 -120° | 0.000
2: C1-C2-O4-C5 -180°; C2-O4-C5-C6 62°; C10-C11-C12-C13 62° | 0.017
3: C1-C2-O4-C5 0°; C2-O4-C5-C6 94°; C10-C11-C12-C13 119° | 0.171